# Electron affinities of radicals (computed, isolated molecules, 298.15 K, ±0.6 kcal/mol)

radical: anion; electron affinity (kcal/mol)
- [CH2]C(=O)NC(O)(C#N)CC(F)(F)F: [CH2-]C(=O)NC(O)(C#N)CC(F)(F)F; 61.1
- CC(=O)[N]C(O)(C#N)CC(F)(F)F: CC(=O)[N-]C(O)(C#N)CC(F)(F)F; 93.6
- CC(=O)NC([O])(C#N)CC(F)(F)F: CC(=O)NC([O-])(C#N)CC(F)(F)F; 91.6
- [O]C(=O)c1ccc(Cl)nc1: O=C([O-])c1ccc(Cl)nc1; 93.6
- CC(C)(C)N1CC[C](C(=O)OCCN)N1: CC(C)(C)N1CC[C-](C(=O)OCCN)N1; 27.7
- CC(C)(C)N1CCC(C(=O)OCCN)[N]1: CC(C)(C)N1CCC(C(=O)OCCN)[N-]1; 8.5